# Calculated vibrations (gas phase, harmonic)

## CC(C)(C)c1cccc(C(=O)NCCl)c1, C12H16ClNO

Frequencies (harmonic, cm-1): 29, 33, 55, 73, 104, 128, 167, 230, 233, 275, 282, 315, 322, 337, 339, 350, 387, 410, 424, 471, 507, 536, 554, 593, 669, 702, 714, 739, 767, 818, 832, 891, 915, 946, 952, 956, 963, 1007, 1014, 1018, 1047, 1055, 1080, 1114, 1146, 1185, 1193, 1246, 1247, 1256, 1285, 1320, 1325, 1348, 1356, 1402, 1402, 1431, 1456, 1479, 1488, 1491, 1494, 1508, 1514, 1519, 1528, 1546, 1634, 1651, 1755, 3028, 3030, 3034, 3105, 3105, 3107, 3112, 3116, 3118, 3126, 3181, 3198, 3203, 3205, 3217, 3636
Zero-point energy: 682 kJ/mol
Entropy at 298.15 K (vibrations below 60 cm^-1 counted as 60): 518.5 J/(mol K)
Rotational constants (GHz): 0.969, 0.249, 0.219

## CC(C)CNC(=O)c1cccc(C(C)(C)C)c1, C15H23NO

Frequencies (harmonic, cm-1): 24, 32, 47, 54, 67, 117, 122, 164, 214, 224, 233, 237, 265, 273, 286, 307, 320, 324, 334, 360, 379, 387, 407, 424, 462, 465, 489, 533, 540, 608, 672, 716, 736, 768, 817, 820, 837, 877, 929, 932, 942, 944, 950, 957, 964, 968, 985, 996, 1016, 1047, 1055, 1068, 1117, 1138, 1160, 1179, 1189, 1199, 1206, 1245, 1246, 1279, 1302, 1316, 1327, 1344, 1349, 1383, 1400, 1401, 1401, 1412, 1424, 1430, 1456, 1476, 1487, 1491, 1495, 1495, 1502, 1510, 1511, 1513, 1519, 1519, 1528, 1555, 1628, 1653, 1728, 3022, 3026, 3028, 3028, 3033, 3039, 3055, 3095, 3100, 3103, 3104, 3109, 3110, 3110, 3112, 3116, 3117, 3120, 3177, 3193, 3196, 3212, 3663
Zero-point energy: 928 kJ/mol
Entropy at 298.15 K (vibrations below 60 cm^-1 counted as 60): 573.0 J/(mol K)
Rotational constants (GHz): 0.971, 0.200, 0.186

## CC(C)CNC(=O)c1cccc(CO)c1, C12H17NO2

Frequencies (harmonic, cm-1): 20, 28, 44, 60, 71, 120, 127, 191, 229, 252, 254, 268, 296, 314, 345, 373, 380, 399, 414, 460, 475, 534, 610, 615, 675, 707, 754, 790, 806, 827, 893, 920, 931, 944, 962, 974, 991, 1001, 1006, 1016, 1035, 1063, 1110, 1124, 1163, 1178, 1183, 1207, 1215, 1239, 1287, 1308, 1322, 1345, 1355, 1375, 1376, 1399, 1409, 1422, 1429, 1466, 1482, 1490, 1504, 1512, 1514, 1517, 1519, 1565, 1639, 1654, 1733, 3025, 3026, 3027, 3036, 3049, 3091, 3097, 3107, 3111, 3120, 3123, 3173, 3173, 3196, 3213, 3667, 3833
Zero-point energy: 719 kJ/mol
Entropy at 298.15 K (vibrations below 60 cm^-1 counted as 60): 527.4 J/(mol K)
Rotational constants (GHz): 0.890, 0.340, 0.266

## CC(C)CNC(=O)c1cccc(S(C)(=O)=O)c1, C12H17NO3S

Frequencies (harmonic, cm-1): 26, 27, 41, 52, 83, 93, 106, 162, 191, 218, 224, 249, 256, 266, 289, 307, 317, 324, 372, 401, 415, 422, 447, 482, 502, 532, 541, 592, 664, 697, 735, 759, 787, 832, 833, 856, 932, 934, 947, 961, 964, 975, 978, 983, 1014, 1016, 1059, 1106, 1122, 1159, 1175, 1182, 1188, 1200, 1208, 1282, 1308, 1324, 1339, 1344, 1352, 1379, 1382, 1406, 1410, 1428, 1448, 1459, 1462, 1482, 1492, 1500, 1508, 1511, 1517, 1568, 1624, 1647, 1736, 3009, 3030, 3037, 3049, 3060, 3102, 3113, 3116, 3117, 3118, 3166, 3176, 3196, 3197, 3209, 3216, 3643
Zero-point energy: 734 kJ/mol
Entropy at 298.15 K (vibrations below 60 cm^-1 counted as 60): 566.7 J/(mol K)
Rotational constants (GHz): 0.848, 0.188, 0.168